# Bond lengths and angles (calculated, isolated molecules, atoms numbered as in the SMILES, hydrogens last)

## CC#C/C=C\C(=O)O

{"bond": "C1-C2", "length_angstrom": 1.456}
{"bond": "C2#C3", "length_angstrom": 1.209}
{"bond": "C3-C4", "length_angstrom": 1.417}
{"bond": "C4=C5", "length_angstrom": 1.344}
{"bond": "C5-C6", "length_angstrom": 1.473}
{"bond": "C6=O7", "length_angstrom": 1.204}
{"bond": "C6-O8", "length_angstrom": 1.355}

{"angle": "C1-C2-C3", "value_degrees": 177.0}
{"angle": "C2-C3-C4", "value_degrees": 176.4}
{"angle": "C3-C4-C5", "value_degrees": 126.6}
{"angle": "C4-C5-C6", "value_degrees": 123.9}
{"angle": "C5-C6-O7", "value_degrees": 127.0}
{"angle": "C5-C6-O8", "value_degrees": 110.5}
{"angle": "O7-C6-O8", "value_degrees": 122.5}

## C[C@@H](O)[C@@H](O)[S@@](C)=O

{"bond": "C1-C2", "length_angstrom": 1.516}
{"bond": "C2-O3", "length_angstrom": 1.418}
{"bond": "C2-C4", "length_angstrom": 1.535}
{"bond": "C4-O5", "length_angstrom": 1.391}
{"bond": "C4-S6", "length_angstrom": 1.847}
{"bond": "S6-C7", "length_angstrom": 1.786}
{"bond": "S6=O8", "length_angstrom": 1.498}

{"angle": "C1-C2-O3", "value_degrees": 112.5}
{"angle": "C1-C2-C4", "value_degrees": 114.4}
{"angle": "O3-C2-C4", "value_degrees": 108.3}
{"angle": "C2-C4-O5", "value_degrees": 109.9}
{"angle": "C2-C4-S6", "value_degrees": 108.0}
{"angle": "O5-C4-S6", "value_degrees": 112.3}
{"angle": "C4-S6-C7", "value_degrees": 97.1}
{"angle": "C4-S6-O8", "value_degrees": 105.2}
{"angle": "C7-S6-O8", "value_degrees": 106.8}